**Bond lengths and angles, computed (gas phase, atoms numbered as in the SMILES, hydrogens last)**

C=CCC(=O)N([C@H](O)c1nnns1)C(C)(C)C:

{"bond": "C1=C2", "length_angstrom": 1.331}
{"bond": "C2-C3", "length_angstrom": 1.502}
{"bond": "C3-C4", "length_angstrom": 1.516}
{"bond": "C4=O5", "length_angstrom": 1.234}
{"bond": "C4-N6", "length_angstrom": 1.364}
{"bond": "N6-C7", "length_angstrom": 1.465}
{"bond": "C7-O8", "length_angstrom": 1.395}
{"bond": "C7-C9", "length_angstrom": 1.512}
{"bond": "C9:N10", "length_angstrom": 1.307}
{"bond": "N10:N11", "length_angstrom": 1.359}
{"bond": "N11:N12", "length_angstrom": 1.278}
{"bond": "N12:S13", "length_angstrom": 1.678}
{"bond": "N6-C14", "length_angstrom": 1.500}
{"bond": "C14-C15", "length_angstrom": 1.530}
{"bond": "C14-C16", "length_angstrom": 1.532}
{"bond": "C14-C17", "length_angstrom": 1.529}
{"bond": "S13:C9", "length_angstrom": 1.692}

{"angle": "C1-C2-C3", "value_degrees": 123.4}
{"angle": "C2-C3-C4", "value_degrees": 109.8}
{"angle": "C3-C4-O5", "value_degrees": 116.7}
{"angle": "C3-C4-N6", "value_degrees": 123.7}
{"angle": "O5-C4-N6", "value_degrees": 119.6}
{"angle": "C4-N6-C7", "value_degrees": 112.4}
{"angle": "C4-N6-C14", "value_degrees": 126.0}
{"angle": "C7-N6-C14", "value_degrees": 121.4}
{"angle": "N6-C7-O8", "value_degrees": 113.9}
{"angle": "N6-C7-C9", "value_degrees": 110.2}
{"angle": "O8-C7-C9", "value_degrees": 111.7}
{"angle": "C7-C9-N10", "value_degrees": 123.0}
{"angle": "C7-C9-S13", "value_degrees": 124.9}
{"angle": "N10-C9-S13", "value_degrees": 111.9}

C#Cc1ccc2cc(Cc3ccccc3)oc2c1:

{"bond": "C1#C2", "length_angstrom": 1.207}
{"bond": "C2-C3", "length_angstrom": 1.430}
{"bond": "C3:C4", "length_angstrom": 1.410}
{"bond": "C4:C5", "length_angstrom": 1.384}
{"bond": "C5:C6", "length_angstrom": 1.397}
{"bond": "C6:C7", "length_angstrom": 1.440}
{"bond": "C7:C8", "length_angstrom": 1.354}
{"bond": "C8-C9", "length_angstrom": 1.489}
{"bond": "C9-C10", "length_angstrom": 1.504}
{"bond": "C10:C11", "length_angstrom": 1.393}
{"bond": "C11:C12", "length_angstrom": 1.390}
{"bond": "C12:C13", "length_angstrom": 1.391}
{"bond": "C13:C14", "length_angstrom": 1.391}
{"bond": "C14:C15", "length_angstrom": 1.390}
{"bond": "C8:O16", "length_angstrom": 1.374}
{"bond": "O16:C17", "length_angstrom": 1.364}
{"bond": "C17:C18", "length_angstrom": 1.381}
{"bond": "C18:C3", "length_angstrom": 1.397}
{"bond": "C17:C6", "length_angstrom": 1.398}
{"bond": "C15:C10", "length_angstrom": 1.394}

{"angle": "C1-C2-C3", "value_degrees": 179.8}
{"angle": "C2-C3-C4", "value_degrees": 119.6}
{"angle": "C2-C3-C18", "value_degrees": 119.8}
{"angle": "C4-C3-C18", "value_degrees": 120.6}
{"angle": "C3-C4-C5", "value_degrees": 121.5}
{"angle": "C4-C5-C6", "value_degrees": 118.5}
{"angle": "C5-C6-C7", "value_degrees": 135.8}
{"angle": "C5-C6-C17", "value_degrees": 118.8}
{"angle": "C7-C6-C17", "value_degrees": 105.4}
{"angle": "C6-C7-C8", "value_degrees": 106.2}
{"angle": "C7-C8-C9", "value_degrees": 132.9}
{"angle": "C7-C8-O16", "value_degrees": 111.9}
{"angle": "C9-C8-O16", "value_degrees": 115.3}
{"angle": "C8-C9-C10", "value_degrees": 111.8}